Reaction energies (calculated, gas phase, 298.15 K, ±1.8 to 5 kJ/mol)

| reaction | heat of reaction (kJ/mol) |
| --- | --- |
| NC#CN1CC1 + [H][H] → NC=CN1CC1 | -217.4 |
| NC#CN1CC1 + ClCl → NC#CN1CC1Cl + Cl | -118.3 |
| NC(=O)C(=NC1(C(F)(F)F)CCCC1)c1cncnn1 + ClCl → NC(=O)C(=NC1(C(F)(F)F)CCCC1)c1cnc(Cl)nn1 + Cl | -112.7 |
| NC(=O)C(=NC1(C(F)(F)F)CCCC1)c1cncnn1 + O → N + O=C(O)C(=NC1(C(F)(F)F)CCCC1)c1cncnn1 | 20.9 |
| NC(=O)C(=O)C1CCOCC1 + O → NC(=O)C(O)(O)C1CCOCC1 | -30.7 |
| NC(=O)C(=O)C1CCOCC1 + O → N + O=C(O)C(=O)C1CCOCC1 | 20.6 |